Geometry and vibrations, calculated (isolated molecules, Å, at the energy minimum):

**C#CC[C@H]1C(=O)NC(=O)[C@H]1S, C7H7NO2S**

Frequencies (harmonic, cm-1): 45, 62, 113, 142, 198, 213, 234, 259, 330, 356, 418, 466, 579, 598, 636, 641, 649, 664, 692, 720, 784, 865, 882, 935, 963, 992, 1052, 1147, 1184, 1212, 1246, 1250, 1300, 1340, 1362, 1374, 1388, 1488, 1805, 1846, 2181, 2700, 3044, 3059, 3104, 3128, 3463, 3622
Zero-point energy: 3.517 eV
Entropy at 298.15 K (vibrations below 60 cm^-1 counted as 60): 430.0 J/(mol K)
Rotational constants (GHz): 1.313, 0.826, 0.593

18
C#CC[C@H]1C(=O)NC(=O)[C@H]1S C7H7NO2S
O -1.7706 1.5216 2.3040
O 2.1611 1.8092 0.0104
H -2.9949 0.7465 0.0298
C 1.1473 1.3215 0.4358
N 0.2713 1.9258 1.3205
H 1.1336 -0.7331 0.8555
H -0.0622 -4.1165 -1.6913
S -1.9883 0.3563 -0.7616
C 0.6049 -0.0736 0.1615
C -0.8568 0.0005 0.6229
C -0.8899 1.2101 1.5455
C 0.2161 -3.0995 -1.5683
C 0.9029 -0.5436 -1.2578
C 0.5322 -1.9433 -1.4478
H 0.4362 2.8363 1.7191
H 0.3779 0.0822 -1.9809
H 1.9687 -0.4082 -1.4407
H -1.1894 -0.8921 1.1435

**C#CC[C@H]1C(=O)NC(=O)[C@@H]1S, C7H7NO2S**

Frequencies (harmonic, cm-1): 18, 67, 101, 142, 169, 206, 239, 266, 328, 336, 404, 541, 578, 591, 624, 655, 662, 670, 681, 760, 819, 845, 883, 930, 940, 998, 1056, 1116, 1200, 1210, 1227, 1256, 1313, 1336, 1357, 1379, 1388, 1479, 1804, 1847, 2178, 2700, 3059, 3080, 3103, 3108, 3460, 3622
Zero-point energy: 3.517 eV
Entropy at 298.15 K (vibrations below 60 cm^-1 counted as 60): 430.8 J/(mol K)
Rotational constants (GHz): 1.240, 0.773, 0.745

18
C#CC[C@H]1C(=O)NC(=O)[C@@H]1S C7H7NO2S
H -0.6837 -1.7780 0.7862
C -1.6501 -0.4476 -0.5906
H 0.9590 0.6430 3.3115
N 1.7817 -0.3820 -0.3867
H -1.9091 -1.2588 -1.2708
S 0.2230 -0.3802 2.8595
C -1.1092 1.7792 -1.9518
C -0.4284 -0.8742 0.2321
H -0.8825 2.6643 -2.4931
C -1.3869 0.7710 -1.3532
C 0.1252 0.2203 1.1509
H -2.4953 -0.2887 0.0793
H -0.4637 1.1340 1.1083
C 0.7284 -1.2193 -0.6976
O 2.2816 1.3581 1.0330
C 1.5238 0.5145 0.6316
H 2.6566 -0.4001 -0.8860
O 0.7296 -2.0555 -1.5626

**O/N=C/c1ccc(OC(F)(F)F)cc1, C8H6F3NO2**

Frequencies (harmonic, cm-1): 25, 45, 62, 96, 138, 147, 240, 292, 318, 391, 416, 422, 431, 443, 488, 529, 555, 621, 653, 659, 686, 748, 817, 842, 870, 886, 937, 954, 976, 992, 997, 1037, 1118, 1183, 1211, 1234, 1253, 1262, 1292, 1307, 1320, 1332, 1437, 1455, 1551, 1628, 1657, 1682, 3124, 3186, 3208, 3220, 3221, 3842
Zero-point energy: 3.685 eV
Entropy at 298.15 K (vibrations below 60 cm^-1 counted as 60): 462.3 J/(mol K)
Rotational constants (GHz): 2.386, 0.269, 0.258

20
O/N=C/c1ccc(OC(F)(F)F)cc1 C8H6F3NO2
C 0.1611 -1.4743 0.5893
H -0.0655 1.7939 -1.4735
H 3.1024 1.3300 0.5612
C -1.0468 -0.0367 -0.9405
C 1.1954 -0.5461 0.6247
C -2.9565 -2.0524 0.6230
F -3.5918 -0.8822 0.5540
H 0.2090 -2.3938 1.1527
C -0.0112 0.8816 -0.8983
C 1.1196 0.6353 -0.1119
C -0.9474 -1.2008 -0.1905
O 3.3604 3.4196 -0.4596
F -2.5148 -2.1818 1.8747
C 2.2333 1.5819 -0.0418
H 3.2081 4.2176 -0.9705
F -3.8242 -3.0164 0.3830
H -1.9247 0.1334 -1.5452
N 2.1907 2.6894 -0.6757
H 2.0697 -0.7434 1.2302
O -1.9668 -2.1551 -0.2854

**C=C(C#N)CO/C=C/C(F)F, C7H7F2NO**

Frequencies (harmonic, cm-1): 33, 46, 64, 112, 155, 187, 237, 278, 315, 324, 428, 483, 500, 526, 562, 597, 661, 751, 829, 836, 952, 962, 973, 1000, 1054, 1080, 1097, 1182, 1225, 1258, 1286, 1321, 1369, 1370, 1416, 1441, 1446, 1502, 1682, 1718, 2275, 3043, 3096, 3109, 3173, 3198, 3212, 3274
Zero-point energy: 3.573 eV
Entropy at 298.15 K (vibrations below 60 cm^-1 counted as 60): 439.8 J/(mol K)
Rotational constants (GHz): 1.763, 0.515, 0.476

18
C=C(C#N)CO/C=C/C(F)F C7H7F2NO
C 1.6864 1.8798 1.6551
H 3.0732 0.6183 -0.2091
F -0.2815 -3.3586 -0.0610
H 1.6638 0.3984 -1.3990
N 2.0144 2.2933 2.6862
C -0.8804 -1.0990 -0.0246
C 1.2114 1.3879 0.3930
H -0.4192 -0.8485 0.9193
O -0.7145 1.0720 -1.0676
C -1.0421 -0.2382 -1.0301
H -0.8524 1.3119 0.9792
F -2.2199 -2.8369 0.7804
C -1.3305 -2.4981 -0.1939
H -1.4822 -0.5418 -1.9703
H -0.4084 2.7262 0.0224
H -1.7996 -2.6878 -1.1586
C 2.0332 0.7665 -0.4545
C -0.2518 1.6545 0.1331

**O=[N+]([O-])[C@H]1N[C@H]1c1cccs1, C6H6N2O2S**

Frequencies (harmonic, cm-1): 22, 62, 88, 158, 206, 301, 357, 421, 489, 516, 563, 607, 689, 713, 718, 764, 798, 837, 855, 870, 908, 919, 924, 1062, 1083, 1098, 1113, 1139, 1198, 1205, 1272, 1294, 1366, 1389, 1399, 1419, 1486, 1586, 1615, 3155, 3211, 3229, 3231, 3258, 3472
Zero-point energy: 3.290 eV
Entropy at 298.15 K (vibrations below 60 cm^-1 counted as 60): 406.9 J/(mol K)
Rotational constants (GHz): 1.747, 0.763, 0.696

17
O=[N+]([O-])[C@H]1N[C@H]1c1cccs1 C6H6N2O2S
H -1.9311 -0.2968 1.4046
C 1.4488 2.3548 0.3779
H 3.1846 1.2322 0.9913
C -0.0242 0.3878 0.6037
H -0.0877 -2.1377 0.0589
H -2.7667 -1.3378 -0.7545
N -1.0144 -0.8819 -1.8363
C -1.1868 -0.5227 0.6518
N -1.0263 -1.9632 0.4143
C -1.7161 -1.1816 -0.5744
S -0.2148 2.0336 0.1407
O -1.6716 -0.3042 -2.6864
H 1.6116 -0.8639 1.2411
H 1.8380 3.3411 0.1921
C 2.1250 1.2436 0.7909
O 0.1558 -1.2153 -1.9385
C 1.2761 0.1118 0.9228

**O=[N+]([O-])[C@H]1N[C@@H]1c1cccs1, C6H6N2O2S**

Frequencies (harmonic, cm-1): 40, 74, 94, 124, 204, 281, 337, 423, 498, 522, 583, 613, 666, 715, 730, 752, 771, 835, 872, 875, 917, 920, 956, 1040, 1063, 1080, 1102, 1143, 1184, 1238, 1273, 1295, 1307, 1377, 1397, 1441, 1493, 1588, 1615, 3158, 3211, 3228, 3232, 3255, 3502
Zero-point energy: 3.287 eV
Entropy at 298.15 K (vibrations below 60 cm^-1 counted as 60): 409.0 J/(mol K)
Rotational constants (GHz): 2.687, 0.502, 0.475

17
O=[N+]([O-])[C@H]1N[C@@H]1c1cccs1 C6H6N2O2S
C -0.3269 -1.8016 -0.5189
H -0.6838 -3.9083 0.0638
O 2.8407 2.4717 -0.5363
H 0.0655 -1.9350 -1.5160
C -0.7270 -2.8652 0.3340
H -0.1410 0.7991 -1.5927
N -0.5887 1.9252 0.2240
O 1.0620 3.0875 -1.6248
C -0.1494 0.7373 -0.5110
H -1.5521 -2.9960 2.3677
C -1.1814 -2.4152 1.5404
C -0.4909 -0.5739 0.0619
S -1.1414 -0.7074 1.6474
H -0.8009 2.6734 -0.4301
N 1.6391 2.4742 -0.7369
C 0.8187 1.6463 0.1655
H 1.3576 1.3879 1.0622